Conformers, computed (gas phase, atoms numbered as in the SMILES, hydrogens last, ±0.1 kcal/mol)

COC/C=C/C=C\C=C\Br

conformer: shape | relative energy (kcal/mol)
1: C1-O2-C3-C4 -180°; O2-C3-C4-C5 0°; C4-C5-C6-C7 -180°; C6-C7-C8-C9 -180° | 0.00
2: C1-O2-C3-C4 -70°; O2-C3-C4-C5 122°; C4-C5-C6-C7 -180°; C6-C7-C8-C9 -180° | 0.25
3: C1-O2-C3-C4 82°; O2-C3-C4-C5 10°; C4-C5-C6-C7 179°; C6-C7-C8-C9 179° | 0.67
4: C1-O2-C3-C4 76°; O2-C3-C4-C5 121°; C4-C5-C6-C7 -178°; C6-C7-C8-C9 180° | 1.79
5: C1-O2-C3-C4 -180°; O2-C3-C4-C5 2°; C4-C5-C6-C7 43°; C6-C7-C8-C9 -173° | 3.11

COC/C=C/C=C/C=C/C(C)(C)C

1: C1-O2-C3-C4 -70°; O2-C3-C4-C5 122°; C4-C5-C6-C7 -180°; C6-C7-C8-C9 -180°; C8-C9-C10-C11 122° | 0.00
2: C1-O2-C3-C4 180°; O2-C3-C4-C5 0°; C4-C5-C6-C7 -180°; C6-C7-C8-C9 -180°; C8-C9-C10-C11 0° | 0.26
3: C1-O2-C3-C4 178°; O2-C3-C4-C5 125°; C4-C5-C6-C7 180°; C6-C7-C8-C9 180°; C8-C9-C10-C11 0° | 0.41
4: C1-O2-C3-C4 -81°; O2-C3-C4-C5 -10°; C4-C5-C6-C7 -180°; C6-C7-C8-C9 179°; C8-C9-C10-C11 121° | 0.78
5: C1-O2-C3-C4 74°; O2-C3-C4-C5 117°; C4-C5-C6-C7 -179°; C6-C7-C8-C9 -179°; C8-C9-C10-C11 2° | 1.53

COC/C=C/C=C\C=C/C(F)F

1: C1-O2-C3-C4 -69°; O2-C3-C4-C5 126°; C4-C5-C6-C7 -178°; C6-C7-C8-C9 -180°; C8-C9-C10-F11 -124° | 0.00
2: C1-O2-C3-C4 178°; O2-C3-C4-C5 128°; C4-C5-C6-C7 -179°; C6-C7-C8-C9 -180°; C8-C9-C10-F11 -119° | 0.21
3: C1-O2-C3-C4 -81°; O2-C3-C4-C5 -11°; C4-C5-C6-C7 179°; C6-C7-C8-C9 178°; C8-C9-C10-F11 -120° | 0.22
4: C1-O2-C3-C4 -86°; O2-C3-C4-C5 -7°; C4-C5-C6-C7 179°; C6-C7-C8-C9 58°; C8-C9-C10-F11 -122° | 1.75